# Conformers, computed (isolated molecules, atoms numbered as in the SMILES, hydrogens last, from a machine-learned potential, ±0.004 eV)

## CC/C(=N\C1CCCC1)[C@@]1(NO)CCCC[C@]1(OCN)C(F)(F)F

| conformer | shape | energy above the lowest (eV) |
| --- | --- | --- |
| 1 | C1-C2-C3-N4 71°; C3-N4-C5-C6 128°; C2-C3-C10-N11 -159°; C3-C10-N11-O12 68°; C10-N11-O12-H40 125°; C3 on C10 equatorial; N11 on C10 axial; O18 on C17 axial; C21 on C17 equatorial | 0.000 |
| 2 | C1-C2-C3-N4 -72°; C3-N4-C5-C6 122°; C2-C3-C10-N11 -168°; C3-C10-N11-O12 61°; C10-N11-O12-H40 -66°; hydrogen bond O12-H···N4 2.01 Å | 0.095 |
| 3 | C1-C2-C3-N4 72°; C3-N4-C5-C6 -117°; C2-C3-C10-N11 28°; C3-C10-N11-O12 161°; C10-N11-O12-H40 119°; C3 on C10 axial; N11 on C10 equatorial; O18 on C17 equatorial; C21 on C17 axial | 0.271 |
| 4 | C1-C2-C3-N4 72°; C3-N4-C5-C6 126°; C2-C3-C10-N11 30°; C3-C10-N11-O12 58°; C10-N11-O12-H40 117°; C3 on C10 equatorial; N11 on C10 axial; O18 on C17 axial; C21 on C17 equatorial | 0.275 |

## O=C1C=CC[C@@H](c2ccc(Cl)cc2)C1

| conformer | shape | energy above the lowest (eV) |
| --- | --- | --- |
| 1 | C5-C6-C7-C8 -116° | 0.000 |
| 2 | C5-C6-C7-C8 114° | 0.046 |

## COC(=O)[C@@H]1[C@H]2NCC[C@@H]2CC[C@@H]1NC(C)=O

| conformer | shape | energy above the lowest (eV) |
| --- | --- | --- |
| 1 | C1-O2-C3-O4 8°; O2-C3-C5-C6 -155°; C12-C13-N14-C15 149°; C13-N14-C15-C16 171°; C3 on C5 equatorial; N7 on C6 equatorial; C9 on C10 equatorial; N14 on C13 axial | 0.000 |
| 2 | C1-O2-C3-O4 1°; O2-C3-C5-C6 -161°; C12-C13-N14-C15 78°; C13-N14-C15-C16 176°; C3 on C5 equatorial; N7 on C6 equatorial; C9 on C10 equatorial; N14 on C13 axial | 0.016 |
| 3 | C1-O2-C3-O4 -1°; O2-C3-C5-C6 -121°; C12-C13-N14-C15 76°; C13-N14-C15-C16 170°; C3 on C5 equatorial; N7 on C6 equatorial; C9 on C10 equatorial; N14 on C13 axial; hydrogen bond N14-H···O4 2.08 Å | 0.078 |
| 4 | C1-O2-C3-O4 -1°; O2-C3-C5-C6 -120°; C12-C13-N14-C15 77°; C13-N14-C15-C16 168°; C3 on C5 equatorial; N7 on C6 equatorial; C9 on C10 equatorial; N14 on C13 axial; hydrogen bond N14-H···O4 2.08 Å | 0.085 |
| 5 | C1-O2-C3-O4 7°; O2-C3-C5-C6 -144°; C12-C13-N14-C15 148°; C13-N14-C15-C16 167°; C3 on C5 equatorial; N7 on C6 equatorial; C9 on C10 equatorial; N14 on C13 axial | 0.110 |